Calculated geometry (gas phase, Å, at the energy minimum)

c1cc(N[C@H]2CO[C@H]3CCNCS[C@H]23)cnn1, C11H16N4OS

Rotational constants (GHz): 0.688, 0.279, 0.247

33
C11H16N4OS
C -2.00 0.16 1.73
C -0.07 0.52 0.40
H -2.09 1.19 -0.19
N 2.89 0.96 0.65
H 2.17 2.66 1.54
N -1.14 -1.55 -4.47
C -1.65 -1.03 -1.78
C -1.00 -0.34 -3.94
H 3.61 -0.49 1.92
H -1.93 -1.71 0.10
H 1.49 -1.09 3.05
O -0.92 -0.54 2.31
H -2.11 -3.15 -1.80
C -1.60 0.33 0.27
C 2.75 0.17 1.86
C 1.48 -0.66 2.04
H 2.84 0.87 2.69
H 1.46 -1.49 1.33
S 0.43 2.18 -0.08
H 2.68 2.88 -0.13
H 2.87 0.42 -0.20
N -1.97 -0.87 -0.45
C -1.78 -2.30 -2.38
H 0.42 -0.20 -0.26
C 2.18 2.20 0.56
C 0.23 0.17 1.87
N -1.54 -2.54 -3.66
C -1.23 -0.01 -2.61
H -2.12 1.14 2.21
H 0.30 1.10 2.45
H -1.06 1.00 -2.26
H -0.67 0.42 -4.64
H -2.91 -0.42 1.87

c1cc(N[C@H]2CO[C@H]3CCNCS[C@@H]23)cnn1, C11H16N4OS

Rotational constants (GHz): 1.173, 0.207, 0.183

33
C11H16N4OS
N 0.65 0.84 3.97
C 0.81 -1.04 -2.68
C 0.16 0.63 0.64
H -1.38 2.10 0.82
H -0.95 0.04 -3.35
C 1.79 -1.93 -3.18
C -1.51 -0.59 -0.50
H 0.31 0.05 4.51
C 1.58 0.40 2.98
H 1.50 -1.10 -0.77
H -1.56 -0.11 2.89
H -2.13 -0.70 -1.38
N 0.86 -0.63 -1.39
H 2.04 1.27 2.51
C -1.50 0.95 2.62
H -0.39 1.02 -1.38
C -0.19 0.13 -0.77
C -1.23 1.06 1.14
O -2.18 0.25 0.43
H 2.56 -2.30 -2.53
C -0.47 1.65 3.52
H -0.05 2.53 3.01
C -0.02 -1.13 -4.90
C -0.14 -0.64 -3.61
H -2.49 1.38 2.80
N 0.92 -1.97 -5.32
H -0.74 -0.84 -5.66
N 1.84 -2.37 -4.42
H -0.96 2.02 4.41
H 0.85 1.48 0.61
S 0.95 -0.67 1.62
H -1.31 -1.58 -0.08
H 2.36 -0.19 3.45

c1cc(NCC2(NCc3cnc[nH]3)CC2)c2ocnc2c1, C15H17N5O

Rotational constants (GHz): 0.831, 0.125, 0.119

38
C15H17N5O
H -0.50 1.83 -1.17
C 0.81 -0.27 0.04
C 0.37 -2.19 -1.60
C 0.29 -0.22 2.44
H 0.93 0.81 0.02
H -1.79 0.03 -4.24
O -1.26 -1.82 3.52
C -1.12 1.25 -1.86
C 1.20 0.78 2.77
H -0.76 0.89 -6.42
H 1.82 -0.70 0.13
N -1.16 0.81 -4.32
H -1.75 -0.36 -0.79
C 0.78 0.58 5.17
C 0.17 -0.74 -1.24
N -0.93 -1.24 5.68
H 0.97 -2.80 -0.95
C -0.34 -0.80 3.54
C -1.55 -2.00 4.84
H 2.13 -0.98 -2.25
C -0.55 1.28 -5.44
H 0.84 3.12 -3.28
N -1.12 -0.19 -1.57
H -0.46 -2.69 -2.08
H -2.15 1.59 -1.74
N 0.30 2.24 -5.16
H -2.27 -2.77 5.07
H 2.14 1.96 4.28
C 0.24 2.39 -3.79
N -0.04 -0.63 1.16
C 1.43 1.17 4.10
C -0.12 -0.44 4.86
H 1.75 1.28 1.98
C 1.06 -1.10 -2.38
H 0.96 0.88 6.19
H -0.37 -1.58 1.11
C -0.66 1.51 -3.25
H 0.70 -0.89 -3.38